Conformers, calculated (isolated molecules, atoms numbered as in the SMILES, hydrogens last, from a machine-learned potential, ±0.1 kcal/mol)

NCC(=O)Cc1ccc(C(F)(F)F)cc1:

conformer: shape, relative energy (kcal/mol)
1: H16-N1-C2-C3 64°; N1-C2-C3-O4 7°; C2-C3-C5-C6 85°; C3-C5-C6-C7 64°; C8-C9-C10-F11 -34°, 0.00
2: H16-N1-C2-C3 -66°; N1-C2-C3-O4 -7°; C2-C3-C5-C6 -85°; C3-C5-C6-C7 -63°; C8-C9-C10-F11 88°, 0.01
3: H16-N1-C2-C3 64°; N1-C2-C3-O4 5°; C2-C3-C5-C6 -154°; C3-C5-C6-C7 -68°; C8-C9-C10-F11 -158°, 0.71
4: H16-N1-C2-C3 -145°; N1-C2-C3-O4 14°; C2-C3-C5-C6 84°; C3-C5-C6-C7 58°; C8-C9-C10-F11 98°, 0.82
5: H16-N1-C2-C3 -57°; N1-C2-C3-O4 0°; C2-C3-C5-C6 -180°; C3-C5-C6-C7 89°; C8-C9-C10-F11 -31°, 0.91

C=C(C)c1cc(SC)no1:

1: C1-C2-C4-C5 -180°; C5-C6-S7-C8 180°, 0.00
2: C1-C2-C4-C5 0°; C5-C6-S7-C8 179°, 1.05
3: C1-C2-C4-C5 14°; C5-C6-S7-C8 1°, 3.57

19
C=C(C)c1cc(SC)no1 conformer 1, 0.00 kcal/mol
C 0.6473 -2.9259 -0.7201
C 0.8991 -1.9160 0.1205
C 1.8644 -2.0229 1.2631
C 0.2351 -0.6275 -0.0320
C 0.3291 0.5241 0.6836
C -0.5724 1.4053 0.0227
S -0.8920 3.0510 0.4803
C -2.0937 3.4896 -0.7856
N -1.1569 0.8312 -1.0011
O -0.6428 -0.4705 -1.0405
H -0.0536 -2.8191 -1.5342
H 1.1469 -3.8758 -0.5969
H 1.3650 -1.8344 2.2138
H 2.6672 -1.2919 1.1637
H 2.3048 -3.0160 1.2957
H 0.9387 0.7251 1.5449
H -1.6553 3.3875 -1.7734
H -2.3574 4.5270 -0.5977
H -2.9736 2.8589 -0.7068

19
C=C(C)c1cc(SC)no1 conformer 2, 1.05 kcal/mol
C -2.7056 -0.8673 -1.1978
C -1.7203 0.0366 -1.2422
C -1.7214 1.1917 -2.1990
C -0.5770 -0.0716 -0.3377
C -0.2208 -0.9505 0.6372
C 1.0224 -0.4486 1.1051
S 1.9835 -1.1586 2.3679
C 3.3723 -0.0137 2.3795
N 1.3875 0.6402 0.4684
O 0.3662 0.8839 -0.4544
H -3.5512 -0.7888 -1.8650
H -2.6919 -1.6936 -0.5018
H -1.6922 2.1391 -1.6622
H -0.8426 1.1636 -2.8419
H -2.6143 1.1634 -2.8181
H -0.7469 -1.8233 0.9768
H 3.0361 0.9886 2.6262
H 3.8669 -0.0094 1.4132
H 4.0493 -0.3816 3.1458

19
C=C(C)c1cc(SC)no1 conformer 3, 3.57 kcal/mol
C -0.8774 0.5237 2.3421
C -1.4726 0.4145 1.1489
C -2.9601 0.4774 0.9693
C -0.6700 0.2202 -0.0572
C 0.6295 -0.1216 -0.2812
C 0.7317 -0.1378 -1.6976
S 2.1067 -0.4972 -2.7110
C 3.3308 -0.8685 -1.4452
N -0.4084 0.1641 -2.2768
O -1.3024 0.3908 -1.2314
H 0.1982 0.4987 2.4446
H -1.4636 0.6478 3.2406
H -3.4498 0.6116 1.9303
H -3.2356 1.3020 0.3131
H -3.3316 -0.4358 0.5054
H 1.3854 -0.3440 0.4478
H 4.2406 -1.1216 -1.9832
H 3.5214 -0.0033 -0.8154
H 3.0273 -1.7211 -0.8431

COC[C@H]1C=C[C@@H](Cl)C=C1:

1: C1-O2-C3-C4 -178°; O2-C3-C4-C5 62°, 0.00
2: C1-O2-C3-C4 -82°; O2-C3-C4-C5 175°, 1.41
3: C1-O2-C3-C4 180°; O2-C3-C4-C5 -63°, 1.61
4: C1-O2-C3-C4 -72°; O2-C3-C4-C5 -45°, 2.29